# Conformers, computed (gas phase, atoms numbered as in the SMILES, hydrogens last, from a machine-learned potential, ±0.4 kJ/mol)

## C#Cc1ccn(C(=O)Oc2c(/C=N\O)cccc2P(C)C)n1

conformer	shape	energy above the lowest (kJ/mol)
1	C5-N6-C7-O8 -2°; N6-C7-O9-C10 166°; C7-O9-C10-C11 93°; C10-C11-C12-N13 157°; C12-N13-O14-H27 -177°	0.00
2	C5-N6-C7-O8 3°; N6-C7-O9-C10 179°; C7-O9-C10-C11 113°; C10-C11-C12-N13 -159°; C12-N13-O14-H27 177°	2.76
3	C5-N6-C7-O8 -3°; N6-C7-O9-C10 175°; C7-O9-C10-C11 80°; C10-C11-C12-N13 140°; C12-N13-O14-H27 -176°	7.53

## C#Cc1ccnc(C(=O)O/C=N/O)n1

conformer	shape	energy above the lowest (kJ/mol)
1	N6-C7-C8-O9 -158°; C7-C8-O10-C11 -179°; C8-O10-C11-N12 -176°; C11-N12-O13-H19 -180°	0.00
2	N6-C7-C8-O9 8°; C7-C8-O10-C11 -179°; C8-O10-C11-N12 -179°; C11-N12-O13-H19 180°	0.05
3	N6-C7-C8-O9 36°; C7-C8-O10-C11 37°; C8-O10-C11-N12 38°; C11-N12-O13-H19 -175°	12.59
4	N6-C7-C8-O9 -140°; C7-C8-O10-C11 37°; C8-O10-C11-N12 38°; C11-N12-O13-H19 -175°	13.31

## C#Cc1ccnc(C(=O)O/C=N\O)n1

conformer	shape	energy above the lowest (kJ/mol)
1	N6-C7-C8-O9 -21°; C7-C8-O10-C11 177°; C8-O10-C11-N12 176°; C11-N12-O13-H19 179°	0.00
2	N6-C7-C8-O9 151°; C7-C8-O10-C11 178°; C8-O10-C11-N12 176°; C11-N12-O13-H19 -180°	0.04
3	N6-C7-C8-O9 -171°; C7-C8-O10-C11 -180°; C8-O10-C11-N12 -178°; C11-N12-O13-H19 180°	0.18
4	N6-C7-C8-O9 -1°; C7-C8-O10-C11 180°; C8-O10-C11-N12 -180°; C11-N12-O13-H19 0°	3.14
5	N6-C7-C8-O9 180°; C7-C8-O10-C11 180°; C8-O10-C11-N12 -179°; C11-N12-O13-H19 0°	3.92

## C#Cc1ccnc(NC(=O)[C@@H]2Cc3scnc3CN2)c1

conformer	shape	energy above the lowest (kJ/mol)
1	N6-C7-N8-C9 -180°; C7-N8-C9-O10 -2°; N8-C9-C11-C12 151°	0.00
2	N6-C7-N8-C9 179°; C7-N8-C9-O10 1°; N8-C9-C11-C12 158°	2.56
3	N6-C7-N8-C9 -177°; C7-N8-C9-O10 -2°; N8-C9-C11-C12 -104°	13.46

## C#Cc1ccnc2cc(Sc3ccccc3)c(C#N)c(SC)c12

conformer	shape	energy above the lowest (kJ/mol)
1	C8-C9-S10-C11 0°; C9-S10-C11-C12 92°; C17-C20-S21-C22 -92°	0.00
2	C8-C9-S10-C11 -2°; C9-S10-C11-C12 93°; C17-C20-S21-C22 -89°	0.09
3	C8-C9-S10-C11 -4°; C9-S10-C11-C12 -86°; C17-C20-S21-C22 92°	0.11
4	C8-C9-S10-C11 123°; C9-S10-C11-C12 -49°; C17-C20-S21-C22 83°	3.91
5	C8-C9-S10-C11 -124°; C9-S10-C11-C12 47°; C17-C20-S21-C22 91°	4.14

## C#Cc1ccncc1C(=O)N(c1ccccc1)[Si](C)(C)C

conformer	shape	energy above the lowest (kJ/mol)
1	C7-C8-C9-O10 104°; C8-C9-N11-C12 -7°; C9-N11-C12-C13 -71°; C9-N11-Si18-C19 178°	0.00
2	C7-C8-C9-O10 -98°; C8-C9-N11-C12 1°; C9-N11-C12-C13 -102°; C9-N11-Si18-C19 65°	0.13
3	C7-C8-C9-O10 73°; C8-C9-N11-C12 8°; C9-N11-C12-C13 -111°; C9-N11-Si18-C19 61°	0.18